Conformers, calculated (isolated molecules, atoms numbered as in the SMILES, hydrogens last, ±0.1 kcal/mol):

CC(=O)O/C=C\[C@@H]1C[C@@H]1C(=O)O

conformer  shape                                                                                             energy above the lowest (kcal/mol)
1          C1-C2-O4-C5 -179°; C2-O4-C5-C6 -178°; C5-C6-C7-C8 -150°; C8-C9-C10-O11 -20°; C9-C10-O12-H22 179°  0.00
2          C1-C2-O4-C5 -178°; C2-O4-C5-C6 -178°; C5-C6-C7-C8 -150°; C8-C9-C10-O11 -20°; C9-C10-O12-H22 180°  0.03
3          C1-C2-O4-C5 180°; C2-O4-C5-C6 -173°; C5-C6-C7-C8 131°; C8-C9-C10-O11 -20°; C9-C10-O12-H22 -178°   1.86

CC(=O)O/C=C\[C@@H]1C[C@H]1C(=O)O

conformer  shape                                                                                             energy above the lowest (kcal/mol)
1          C1-C2-O4-C5 -178°; C2-O4-C5-C6 -177°; C5-C6-C7-C8 -149°; C8-C9-C10-O11 30°; C9-C10-O12-H22 -179°  0.00
2          C1-C2-O4-C5 -179°; C2-O4-C5-C6 -176°; C5-C6-C7-C8 124°; C8-C9-C10-O11 28°; C9-C10-O12-H22 -180°   1.27
3          C1-C2-O4-C5 -179°; C2-O4-C5-C6 179°; C5-C6-C7-C8 36°; C8-C9-C10-O11 32°; C9-C10-O12-H22 180°      1.43
4          C1-C2-O4-C5 180°; C2-O4-C5-C6 -178°; C5-C6-C7-C8 -41°; C8-C9-C10-O11 32°; C9-C10-O12-H22 -180°    1.70
5          C1-C2-O4-C5 -179°; C2-O4-C5-C6 -169°; C5-C6-C7-C8 123°; C8-C9-C10-O11 -153°; C9-C10-O12-H22 178°  1.93

CC(=O)O/C=C/[C@@H]1C[C@@H]1C(F)(F)F

conformer  shape                                                                        energy above the lowest (kcal/mol)
1          C1-C2-O4-C5 -179°; C2-O4-C5-C6 -178°; C5-C6-C7-C8 -147°; C8-C9-C10-F11 -25°  0.00
2          C1-C2-O4-C5 179°; C2-O4-C5-C6 178°; C5-C6-C7-C8 -149°; C8-C9-C10-F11 -147°   0.03
3          C1-C2-O4-C5 178°; C2-O4-C5-C6 -180°; C5-C6-C7-C8 -33°; C8-C9-C10-F11 98°     0.80
4          C1-C2-O4-C5 -180°; C2-O4-C5-C6 10°; C5-C6-C7-C8 -32°; C8-C9-C10-F11 96°      4.14
5          C1-C2-O4-C5 6°; C2-O4-C5-C6 -137°; C5-C6-C7-C8 -28°; C8-C9-C10-F11 -144°     7.07

CC(=O)O/C=C/[C@@H]1C[C@H]1C(F)(F)F

conformer  shape                                                                      energy above the lowest (kcal/mol)
1          C1-C2-O4-C5 -179°; C2-O4-C5-C6 -179°; C5-C6-C7-C8 -28°; C8-C9-C10-F11 35°  0.00
2          C1-C2-O4-C5 179°; C2-O4-C5-C6 173°; C5-C6-C7-C8 98°; C8-C9-C10-F11 35°     0.29
3          C1-C2-O4-C5 180°; C2-O4-C5-C6 -31°; C5-C6-C7-C8 -31°; C8-C9-C10-F11 -86°   3.52
4          C1-C2-O4-C5 180°; C2-O4-C5-C6 23°; C5-C6-C7-C8 105°; C8-C9-C10-F11 35°     3.58
5          C1-C2-O4-C5 3°; C2-O4-C5-C6 -156°; C5-C6-C7-C8 -149°; C8-C9-C10-F11 34°    6.35